Calculated positions (pm), a relaxed molecule. Atoms in the order of the SMILES, hydrogens last

COc1ccc(C(=O)CCC(=O)CC#N)cc1

Double bonds: C7=O8, C11=O12
Triple bond: C14#N15
Aromatic bonds: C3:C4, C3:C17, C4:C5, C5:C6, C6:C16, C16:C17

Angles: C1–O2–C3 117°, O2–C3–C4 124°, O2–C3–C17 116°, C4–C3–C17 120°, C3–C4–C5 119°, C4–C5–C6 121°, C5–C6–C7 122°, C5–C6–C16 119°, C7–C6–C16 119°, C6–C7–O8 121°, C6–C7–C9 119°, O8–C7–C9 120°, C7–C9–C10 110°, C9–C10–C11 111°, C10–C11–O12 122°, C10–C11–C13 118°, O12–C11–C13 120°, C11–C13–C14 112°, C13–C14–N15 178°, C6–C16–C17 121°, C3–C17–C16 120°

atom,x (pm),y (pm),z (pm)
C1,388.0,394.9,102.4
O2,399.7,271.0,34.7
C3,289.6,193.0,29.0
C4,166.8,226.0,85.8
C5,60.0,137.5,73.4
C6,73.9,17.0,5.4
C7,-38.0,-78.9,-9.7
O8,-24.3,-182.8,-72.0
C9,-172.1,-45.8,53.0
C10,-269.6,-160.2,32.1
C11,-296.6,-180.9,-115.3
O12,-309.3,-88.6,-192.0
C13,-306.0,-324.5,-165.8
C14,-386.3,-409.2,-78.2
N15,-450.5,-472.9,-6.3
C16,198.2,-14.6,-51.2
C17,304.8,71.8,-39.7
H18,312.6,458.2,55.6
H19,485.3,442.3,94.7
H20,363.0,379.9,207.5
H21,152.9,318.7,139.0
H22,-34.8,164.7,117.6
H23,-210.4,45.3,6.9
H24,-158.7,-25.3,159.2
H25,-232.0,-252.2,76.4
H26,-365.3,-137.6,79.6
H27,-204.0,-363.1,-168.7
H28,-346.9,-324.2,-266.5
H29,208.5,-108.3,-104.1
H30,401.1,48.7,-82.8